**Computed conformers (gas phase, atoms numbered as in the SMILES, hydrogens last, machine-learned potential, ±0.4 kJ/mol)**

O=C(O)c1cc2cccc(CO)c2[nH]1

conformer: shape, ΔE (kJ/mol)
1: O1-C2-O3-H15 0°; O1-C2-C4-C5 179°; C9-C10-C11-O12 -136°; C10-C11-O12-H22 60°, 0.0
2: O1-C2-O3-H15 0°; O1-C2-C4-C5 0°; C9-C10-C11-O12 136°; C10-C11-O12-H22 -60°, 4.0
3: O1-C2-O3-H15 0°; O1-C2-C4-C5 179°; C9-C10-C11-O12 -142°; C10-C11-O12-H22 -179°; hydrogen bond N14-H···O12 2.28 Å, 4.4
4: O1-C2-O3-H15 0°; O1-C2-C4-C5 180°; C9-C10-C11-O12 -180°; C10-C11-O12-H22 179°; hydrogen bond N14-H···O12 2.11 Å, 8.3
5: O1-C2-O3-H15 0°; O1-C2-C4-C5 0°; C9-C10-C11-O12 179°; C10-C11-O12-H22 -180°; hydrogen bond N14-H···O12 2.10 Å, 12.6

O=C(O)c1cc2cccc([N+](=O)[O-])c2[nH]1

1: O1-C2-O3-H16 0°; O1-C2-C4-C5 -179°; C9-C10-N11-O12 0°; hydrogen bond N15-H···O13 2.19 Å, 0.0
2: O1-C2-O3-H16 0°; O1-C2-C4-C5 0°; C9-C10-N11-O12 -1°; hydrogen bond N15-H···O13 2.17 Å, 3.3
3: O1-C2-O3-H16 180°; O1-C2-C4-C5 180°; C9-C10-N11-O12 0°, 21.3

O=C(O)c1cc2ccccc2[nH]1

1: O1-C2-O3-H13 0°; O1-C2-C4-C5 0°, 0.0
2: O1-C2-O3-H13 -180°; O1-C2-C4-C5 180°, 12.5

O=C(O)c1cccc2cc(-c3ccccc3)[nH]c12

1: O1-C2-O3-H19 0°; O1-C2-C4-C5 -179°; C9-C10-C11-C12 -156°; hydrogen bond N17-H···O1 2.17 Å, 0.0
2: O1-C2-O3-H19 0°; O1-C2-C4-C5 1°; C9-C10-C11-C12 -154°, 8.9
3: O1-C2-O3-H19 179°; O1-C2-C4-C5 178°; C9-C10-C11-C12 155°; hydrogen bond N17-H···O1 2.11 Å, 20.9

O=C(O)c1cccc2cc(CO)[nH]c12

1: O1-C2-O3-H15 0°; O1-C2-C4-C5 -179°; C9-C10-C11-O12 126°; C10-C11-O12-H22 -56°; hydrogen bond N13-H···O1 2.19 Å, 0.0
2: O1-C2-O3-H15 0°; O1-C2-C4-C5 180°; C9-C10-C11-O12 -140°; C10-C11-O12-H22 -169°; hydrogen bond N13-H···O1 2.21 Å, 4.8
3: O1-C2-O3-H15 0°; O1-C2-C4-C5 -179°; C9-C10-C11-O12 18°; C10-C11-O12-H22 56°; hydrogen bond N13-H···O1 2.17 Å, 5.9
4: O1-C2-O3-H15 0°; O1-C2-C4-C5 0°; C9-C10-C11-O12 -128°; C10-C11-O12-H22 58°, 7.3
5: O1-C2-O3-H15 0°; O1-C2-C4-C5 -1°; C9-C10-C11-O12 -143°; C10-C11-O12-H22 -172°, 11.9

O=C(O)c1cccc2cc(F)[nH]c12

1: O1-C2-O3-H14 0°; O1-C2-C4-C5 180°; hydrogen bond N12-H···O1 2.18 Å, 0.0
2: O1-C2-O3-H14 0°; O1-C2-C4-C5 0°, 8.8
3: O1-C2-O3-H14 179°; O1-C2-C4-C5 179°; hydrogen bond N12-H···O1 2.11 Å, 21.3